# Geometry and vibrations of CCOCn1cncc1OC(=O)c1ccccc1N, C13H15N3O3, computed (isolated molecules, Å, at the energy minimum)

34
C13H15N3O3
C 4.3843 0.2691 0.3485
C 3.5285 0.2147 -0.8915
O 2.2796 0.8233 -0.5877
C 1.4209 0.8954 -1.6818
N 0.9844 -0.4032 -2.1450
C 1.3799 -1.0510 -3.2795
N 0.8600 -2.2477 -3.3847
C 0.0799 -2.4060 -2.2592
C 0.1510 -1.2809 -1.4968
O -0.3843 -1.0054 -0.2700
C -1.4219 -0.1109 -0.2469
O -1.7791 0.4611 -1.2515
C -1.9875 0.0457 1.0939
C -1.5003 -0.7229 2.1646
C -2.0355 -0.6094 3.4296
C -3.0849 0.2909 3.6414
C -3.5761 1.0586 2.6078
C -3.0410 0.9612 1.3098
N -3.5236 1.7754 0.3251
H 5.3514 -0.1919 0.1545
H 4.5436 1.2995 0.6586
H 3.9010 -0.2672 1.1623
H 4.0002 0.7554 -1.7206
H 3.3703 -0.8193 -1.2096
H 0.5564 1.4722 -1.3671
H 1.9002 1.3806 -2.5374
H 2.0435 -0.5850 -3.9887
H -0.4799 -3.3029 -2.0651
H -0.6924 -1.4120 1.9748
H -1.6513 -1.2072 4.2422
H -3.5196 0.3914 4.6261
H -4.3830 1.7578 2.7839
H -3.2612 1.5618 -0.6221
H -4.4136 2.2089 0.4821

Vibrational wavenumbers, cm⁻¹: 18, 23, 40, 61, 73, 82, 92, 136, 162, 189, 222, 241, 255, 285, 314, 348, 367, 400, 417, 431, 460, 476, 533, 545, 566, 581, 644, 672, 678, 710, 741, 765, 785, 805, 815, 827, 830, 857, 866, 871, 884, 926, 976, 996, 1047, 1049, 1067, 1070, 1093, 1126, 1151, 1160, 1177, 1180, 1191, 1225, 1252, 1274, 1294, 1300, 1314, 1317, 1347, 1377, 1398, 1409, 1415, 1441, 1457, 1493, 1494, 1506, 1510, 1527, 1533, 1540, 1608, 1616, 1641, 1668, 1761, 2994, 3029, 3047, 3053, 3134, 3140, 3146, 3175, 3194, 3210, 3228, 3248, 3271, 3570, 3713
Zero-point energy: 7.448 eV
Entropy at 298.15 K (vibrations below 60 cm^-1 counted as 60): 565.1 J/(mol K)
Rotational constants (GHz): 0.614, 0.224, 0.196